Computed heats of reaction (gas phase, 298.15 K, ±5 kJ/mol)

reaction                                                                                             reaction enthalpy (kJ/mol)  ΔG (kJ/mol)
O=C(c1nc(B(O)O)no1)N(c1cnsc1)C(F)(F)F + ClCl → O=C(c1nc(B(O)O)no1)N(c1cnsc1Cl)C(F)(F)F + Cl          -106.0                      -102.0
O=C(c1nc(S)nc2snnc12)C(O)c1ccncn1 + ClCl → O=C(c1nc(S)nc2snnc12)C(O)c1ncncc1Cl + Cl                  -109.5                      -105.8
O=C(c1nnno1)N(C=Cc1ccccc1)c1ccccc1 + ClCl → O=C(c1nnno1)N(C=Cc1cccc(Cl)c1)c1ccccc1 + Cl              -122.5                      -119.1
O=C(c1onc2cnnc(CCO)c12)C(F)(F)F + O[N+](=O)[O-] → O=C(c1onc2c([N+](=O)[O-])nnc(CCO)c12)C(F)(F)F + O  -81.6                       -76.8